## Bird cut from germanium, Ge24H28, heated, 1.5 ps at each temperature, calculated

temperature (K),bonds left from before heating,pieces,outcome
300,100%,1,holds its shape
700,100%,1,holds its shape
1100,100%,1,holds its shape
1600,100%,1,holds its shape
2200,94%,1,holds its shape

---

## Stool cut from table salt, Na18Cl18

Root-mean-square spreads of the atoms along three axes (Å): as cut 3.6 × 3.5 × 2.9, relaxed 3.1 × 2.5 × 2.3

Energy released: 11.7 eV, ±2%

---

## Wagon cut from calcium oxide, Ca31O31, heated, 1.5 ps at each temperature

| temperature (K) | bonds left from before heating | pieces | outcome |
| --- | --- | --- | --- |
| 300 | 98% | 1 | bends but holds |
| 700 | 96% | 1 | bends but holds |
| 1100 | 94% | 1 | bends but holds |
| 1600 | 84% | 1 | rearranges |
| 2200 | 82% | 1 | rearranges |